**Calculated effects of one substituent (gas phase, 298.15 K, ±0.02 eV)**

**Bond dissociation enthalpy**

{"substituent": "allyl", "molecule": "C=CCCC(=O)N(C)C[Si](C)(C)C", "product": "[CH2]N(C[Si](C)(C)C)C(=O)CCC=C + [H]", "bond_dissociation_enthalpy_ev": 3.933}
{"substituent": "aminomethyl", "molecule": "CN(C[Si](C)(C)C)C(=O)CCN", "product": "[CH2]N(C[Si](C)(C)C)C(=O)CCN + [H]", "bond_dissociation_enthalpy_ev": 3.940}
{"substituent": "H", "molecule": "CC(=O)N(C)C[Si](C)(C)C", "product": "[CH2]N(C[Si](C)(C)C)C(C)=O + [H]", "bond_dissociation_enthalpy_ev": 3.943}
{"substituent": "amino", "molecule": "CN(C[Si](C)(C)C)C(=O)CN", "product": "[CH2]N(C[Si](C)(C)C)C(=O)CN + [H]", "bond_dissociation_enthalpy_ev": 3.950}
{"substituent": "dimethylamino", "molecule": "CN(C)CC(=O)N(C)C[Si](C)(C)C", "product": "[CH2]N(C[Si](C)(C)C)C(=O)CN(C)C + [H]", "bond_dissociation_enthalpy_ev": 3.991}

{"substituent": "formyl", "molecule": "CCCC(C#N)C=O", "product": "CCC[CH]C=O + [C]#N", "bond_dissociation_enthalpy_ev": 4.672}
{"substituent": "4-fluorophenyl", "molecule": "CCCC(C#N)c1ccc(F)cc1", "product": "CCC[CH]c1ccc(F)cc1 + [C]#N", "bond_dissociation_enthalpy_ev": 4.687}
{"substituent": "nitro", "molecule": "CCCC(C#N)[N+](=O)[O-]", "product": "CCC[CH][N+](=O)[O-] + [C]#N", "bond_dissociation_enthalpy_ev": 4.726}
{"substituent": "methyl", "molecule": "CCCC(C)C#N", "product": "C[CH]CCC + [C]#N", "bond_dissociation_enthalpy_ev": 5.207}
{"substituent": "cyclobutyl", "molecule": "CCCC(C#N)C1CCC1", "product": "CCC[CH]C1CCC1 + [C]#N", "bond_dissociation_enthalpy_ev": 5.223}

**Deprotonation enthalpy**

{"substituent": "methylsulfonyl", "molecule": "CS(=O)(=O)C1CCC(=O)O1", "product": "CS(=O)(=O)C1C[CH-]C(=O)O1", "deprotonation_enthalpy_ev": 15.322}
{"substituent": "nitro", "molecule": "O=C1CCC([N+](=O)[O-])O1", "product": "O=C1[CH-]CC([N+](=O)[O-])O1", "deprotonation_enthalpy_ev": 15.336}
{"substituent": "acetamido", "molecule": "CC(=O)NC1CCC(=O)O1", "product": "CC(=O)NC1C[CH-]C(=O)O1", "deprotonation_enthalpy_ev": 15.607}
{"substituent": "acetoxy", "molecule": "CC(=O)OC1CCC(=O)O1", "product": "CC(=O)OC1C[CH-]C(=O)O1", "deprotonation_enthalpy_ev": 15.688}
{"substituent": "hydroxymethyl", "molecule": "O=C1CCC(CO)O1", "product": "O=C1[CH-]CC(CO)O1", "deprotonation_enthalpy_ev": 15.764}